**Computed proton affinities (isolated molecules, 298.15 K, ±0.5 kcal/mol)**

**COC(=O)CC#CCC(N)=O**

ion formed: atom | proton affinity (kcal/mol)
COC(=O)CC#CCC(N)=[OH+]: O | 219.8

**C=CCC#CCS(C)(=O)=O**

C=CCC#CCS(C)(=O)=[OH+]: O | 195.6

**O=C(Cl)Cc1ccc(C(F)(F)F)cc1**

[OH+]=C(Cl)Cc1ccc(C(F)(F)F)cc1: O | 181.0

**O=CC1CCN(Br)C1**

O=CC1CC[NH+](Br)C1: N | 217.7

**CS(=O)(=O)CNC(=O)C(N)CO**

CS(=O)(=O)CNC(=O)C([NH3+])CO: N | 220.8
CS(=O)(=O)CNC(=[OH+])C(N)CO: O | 216.2

**CN(C)[SiH2]OCCF**

C[NH+](C)[SiH2]OCCF: N | 227.6
CN(C)[SiH2][OH+]CCF: O | 198.0

**C=CC=C=Cc1ccc(N)cc1**

C=CC=C=Cc1ccc([NH3+])cc1: N | 212.3

**CC(C)CC(O)=COc1ccccc1**

CC(C)CC(O)=C[OH+]c1ccccc1: O | 192.8
CC(C)CC([OH2+])=COc1ccccc1: O | 187.9

**O=C(O)C=C=CCc1cccs1**

OC(=[OH+])C=C=CCc1cccs1: O | 207.1
O=C([OH2+])C=C=CCc1cccs1: O | 188.3

**CS(=O)(=O)C(CO)NC(=O)c1ccccc1**

CS(=O)(=O)C(CO)NC(=[OH+])c1ccccc1: O | 215.0

**COc1ccc(COC(=S)CC(N)=O)cc1**

COc1ccc(COC(=S)CC(N)=[OH+])cc1: O | 215.2
COc1ccc(COC(=[SH+])CC(N)=O)cc1: S | 209.7
C[OH+]c1ccc(COC(=S)CC(N)=O)cc1: O | 191.8